Conformers (calculated, isolated molecules, atoms numbered as in the SMILES, hydrogens last, ±0.4 kJ/mol)

**CS(=O)(=O)CC(=O)/C=C/CCO**

{"conformer": "1", "shape": "C1-S2-C5-C6 -61°; S2-C5-C6-O7 93°; C5-C6-C8-C9 -3°; C8-C9-C10-C11 -111°; C9-C10-C11-O12 60°; hydrogen bond O12-H···O3 2.08 Å", "relative_energy_kj_per_mol": 0.0}
{"conformer": "2", "shape": "C1-S2-C5-C6 68°; S2-C5-C6-O7 -92°; C5-C6-C8-C9 -153°; C8-C9-C10-C11 -86°; C9-C10-C11-O12 68°; hydrogen bond O12-H···O4 2.12 Å", "relative_energy_kj_per_mol": 6.1}
{"conformer": "3", "shape": "C1-S2-C5-C6 -65°; S2-C5-C6-O7 87°; C5-C6-C8-C9 4°; C8-C9-C10-C11 -127°; C9-C10-C11-O12 -67°", "relative_energy_kj_per_mol": 10.9}
{"conformer": "4", "shape": "C1-S2-C5-C6 61°; S2-C5-C6-O7 -86°; C5-C6-C8-C9 -11°; C8-C9-C10-C11 -129°; C9-C10-C11-O12 62°", "relative_energy_kj_per_mol": 13.1}
{"conformer": "5", "shape": "C1-S2-C5-C6 -63°; S2-C5-C6-O7 87°; C5-C6-C8-C9 8°; C8-C9-C10-C11 125°; C9-C10-C11-O12 58°", "relative_energy_kj_per_mol": 13.3}

**CS(=O)(=O)CC(=O)/C=C/F**

{"conformer": "1", "shape": "C1-S2-C5-C6 -60°; S2-C5-C6-O7 89°; C5-C6-C8-C9 12°", "relative_energy_kj_per_mol": 0.0}
{"conformer": "2", "shape": "C1-S2-C5-C6 66°; S2-C5-C6-O7 -94°; C5-C6-C8-C9 172°", "relative_energy_kj_per_mol": 1.2}
{"conformer": "3", "shape": "C1-S2-C5-C6 168°; S2-C5-C6-O7 -123°; C5-C6-C8-C9 179°", "relative_energy_kj_per_mol": 10.4}
{"conformer": "4", "shape": "C1-S2-C5-C6 157°; S2-C5-C6-O7 -107°; C5-C6-C8-C9 -2°", "relative_energy_kj_per_mol": 10.6}